Calculated conformers (isolated molecules, atoms numbered as in the SMILES, hydrogens last, ±0.4 kJ/mol)

**Nc1ccc(CCOC(F)(F)F)cc1**

conformer: shape | relative energy (kJ/mol)
1: H15-N1-C2-C3 27°; C4-C5-C6-C7 89°; C5-C6-C7-O8 180°; C6-C7-O8-C9 180°; C7-O8-C9-F10 180° | 0.00
2: H15-N1-C2-C3 156°; C4-C5-C6-C7 -90°; C5-C6-C7-O8 -67°; C6-C7-O8-C9 173°; C7-O8-C9-F10 59° | 1.51
3: H15-N1-C2-C3 -156°; C4-C5-C6-C7 88°; C5-C6-C7-O8 -67°; C6-C7-O8-C9 167°; C7-O8-C9-F10 58° | 1.56
4: H15-N1-C2-C3 -156°; C4-C5-C6-C7 84°; C5-C6-C7-O8 -68°; C6-C7-O8-C9 172°; C7-O8-C9-F10 59° | 1.57
5: H15-N1-C2-C3 -156°; C4-C5-C6-C7 -92°; C5-C6-C7-O8 178°; C6-C7-O8-C9 103°; C7-O8-C9-F10 -176° | 2.46

**CC#CCOC=O**

1: C3-C4-O5-C6 179°; C4-O5-C6-O7 0° | 0.00
2: C3-C4-O5-C6 83°; C4-O5-C6-O7 1° | 0.54
3: C3-C4-O5-C6 73°; C4-O5-C6-O7 -178° | 17.74
4: C3-C4-O5-C6 179°; C4-O5-C6-O7 -180° | 24.45